**Deprotonation enthalpies, calculated (isolated molecules, 298.15 K, ±0.02 eV)**

CC(C)CN=CCO

ion formed	atom	deprotonation enthalpy (eV)
CC(C)CN=CC[O-]	O	16.226

C1CC1C1NC1C1CO1

ion formed	atom	deprotonation enthalpy (eV)
C1CC1C1[N-]C1C1CO1	N	16.396

OCC1CN=NN1

ion formed	atom	deprotonation enthalpy (eV)
OCC1CN=N[N-]1	N	15.235
[O-]CC1CN=NN1	O	15.645